## Conformers of CS(=O)(=O)[C@H](Cl)C(=O)N[C@H]1[C@H](C(F)F)OC[C@@H]1C(F)(F)F (calculated, isolated molecules, atoms numbered as in the SMILES, hydrogens last, machine-learned potential, ±0.1 kcal/mol)

| conformer | shape | energy above the lowest (kcal/mol) |
| --- | --- | --- |
| 1 | C1-S2-C5-Cl6 -61°; S2-C5-C7-O8 -130°; C5-C7-N9-C10 179°; C7-N9-C10-C11 -64°; C10-C11-C12-F13 67°; hydrogen bond N9-H···O3 2.13 Å | 0.00 |
| 2 | C1-S2-C5-Cl6 -59°; S2-C5-C7-O8 -131°; C5-C7-N9-C10 180°; C7-N9-C10-C11 -59°; C10-C11-C12-F13 -55°; hydrogen bond N9-H···O3 2.09 Å | 0.88 |
| 3 | C1-S2-C5-Cl6 -60°; S2-C5-C7-O8 -130°; C5-C7-N9-C10 179°; C7-N9-C10-C11 66°; C10-C11-C12-F13 -60°; hydrogen bond N9-H···O3 2.12 Å | 1.25 |
| 4 | C1-S2-C5-Cl6 71°; S2-C5-C7-O8 131°; C5-C7-N9-C10 180°; C7-N9-C10-C11 -57°; C10-C11-C12-F13 -52°; hydrogen bond N9-H···O3 1.98 Å | 1.32 |
| 5 | C1-S2-C5-Cl6 178°; S2-C5-C7-O8 -112°; C5-C7-N9-C10 -176°; C7-N9-C10-C11 124°; C10-C11-C12-F13 174°; hydrogen bond N9-H···O4 2.29 Å | 2.29 |